# Acidities, computed (isolated molecules, 298.15 K, ±1.9 kJ/mol)

## CC(=O)C1=CCCC1c1ccc(Cl)cc1

ion formed: atom | deprotonation enthalpy (kJ/mol)
[CH2-]C(=O)C1=CCCC1c1ccc(Cl)cc1: C | 1506.7

## O=C1CC(Cl)C(=O)O1

O=C1C[C-](Cl)C(=O)O1: C | 1423.5

## NC(O)C(=O)O

NC(O)C(=O)[O-]: O | 1396.1
N[C-](O)C(=O)O: C | 1555.7